Bonds broken and formed, computed (isolated molecules, 298.15 K, bond dissociation enthalpies in kcal/mol, ±0.6 kcal/mol)

CCc1ccc(C(=O)O)nc1 + hydrogen peroxide, OO → CC(O)c1ccc(C(=O)O)nc1 + water, O; broken C-H in CCc1ccc(C(=O)O)nc1 86.9, O-O in hydrogen peroxide, OO 50.1; formed C-O in CC(O)c1ccc(C(=O)O)nc1 82.3, H-O in water, O 118.6; ΔH 137.0 - 200.9 = -63.9 kcal/mol

CCc1ccc(C(=O)OC)nc1 + bromine, BrBr → COC(=O)c1ccc(CCBr)cn1 + hydrogen bromide, Br; broken C-H in CCc1ccc(C(=O)OC)nc1 101.8, Br-Br in bromine, BrBr 46.0; formed C-Br in COC(=O)c1ccc(CCBr)cn1 71.0, H-Br in hydrogen bromide, Br 87.2; ΔH 147.8 - 158.2 = -10.4 kcal/mol

CCc1ccc(C(C)C)cn1 + chloromethane, CCl → methane, C + CCc1ncc(C(C)C)cc1Cl; broken H-C in CCc1ccc(C(C)C)cn1 112.4, C-Cl in chloromethane, CCl 83.6; formed H-C in methane, C 104.7, C-Cl in CCc1ncc(C(C)C)cc1Cl 96.4; ΔH 196.0 - 201.1 = -5.1 kcal/mol